**Proton affinities of CP(C)(=O)c1cccc(O)c1, computed (gas phase, 298.15 K, machine-learned potential, ±0.02 eV)**

{"ion_formed": "CP(C)(=[OH+])c1cccc(O)c1", "atom": "O", "proton_affinity_ev": 9.674}
{"ion_formed": "CP(C)(=O)c1cccc([OH2+])c1", "atom": "O", "proton_affinity_ev": 7.714}